Geometry and vibrations, computed (isolated molecules, Å, at the energy minimum)

COc1ccc(C2=C[C@H]2N(C)C)cc1, C12H15NO

29
COc1ccc(C2=C[C@H]2N(C)C)cc1 C12H15NO
C -0.4236 -1.2898 -2.7011
H 0.4700 0.6481 -2.7999
C -1.7757 -4.4997 -1.6956
H 0.2380 -1.0986 1.0938
C -0.5593 -2.2919 -0.5046
H -2.2202 -5.2238 -2.3694
H 2.2024 2.7764 3.2951
H -0.9137 -4.9461 -1.1972
C 0.1823 -0.1749 -2.1599
O -1.3878 -3.4040 -2.5024
H 2.4725 1.2775 1.5103
C -0.7977 -2.3555 -1.8744
H 0.5910 3.2914 3.8028
C 0.0539 -1.1606 0.0293
H -2.5114 -4.1979 -0.9483
H -0.8423 -3.1008 0.1504
H -0.6214 -1.3655 -3.7606
C 1.0567 1.0651 -0.1958
C 1.5635 2.2677 -0.2922
C 0.4319 -0.0949 -0.7821
H -1.3141 2.6333 2.5188
C 1.2220 3.0888 2.9384
H -0.6491 3.3202 1.0238
N 0.6326 2.0301 2.1390
H 1.8202 3.1040 -0.9165
C 1.5405 1.6388 1.0812
H -1.1265 1.6150 1.0864
C -0.6775 2.4235 1.6609
H 1.3428 4.0238 2.3697

Vibrational wavenumbers, cm⁻¹: 45, 46, 53, 84, 122, 164, 234, 244, 262, 267, 281, 296, 304, 404, 415, 429, 451, 491, 524, 563, 614, 658, 668, 711, 756, 805, 828, 845, 851, 870, 961, 981, 1022, 1026, 1031, 1067, 1071, 1080, 1118, 1125, 1172, 1183, 1188, 1195, 1213, 1235, 1265, 1287, 1324, 1334, 1340, 1402, 1439, 1451, 1470, 1480, 1489, 1502, 1504, 1507, 1517, 1518, 1546, 1621, 1656, 1785, 2942, 2949, 3023, 3072, 3077, 3086, 3092, 3119, 3125, 3161, 3185, 3186, 3207, 3222, 3266
Zero-point energy: 153.1 kcal/mol
Entropy at 298.15 K (vibrations below 60 cm^-1 counted as 60): 488.8 J/(mol K)
Rotational constants (GHz): 1.941, 0.296, 0.274

CO[C@]12CCNC[C@@]1(C(F)F)CCN2, C9H16F2N2O

30
CO[C@]12CCNC[C@@]1(C(F)F)CCN2 C9H16F2N2O
H -0.1459 -1.7333 -2.1986
F -2.3210 1.4101 1.5154
C 1.9909 1.9599 0.1426
H 0.1893 -2.8414 1.6036
H -0.3501 -0.4208 -3.3563
C 0.5623 -1.8182 1.5729
C 0.7310 0.1298 -1.5747
H 0.5780 1.1898 -1.7757
F -1.3102 2.1389 -0.2764
O 1.6085 0.7018 0.6689
N -1.6904 -0.4271 -1.7680
H 1.1393 2.6085 -0.0714
C -0.5463 -0.7932 1.8654
C -0.7220 -0.0212 0.5484
H 2.6029 2.4262 0.9103
H -0.2358 -0.1178 2.6614
C -1.1260 1.3979 0.8617
C -0.3562 -0.6681 -2.2953
N 1.0120 -1.4979 0.2118
H 1.3655 -1.7275 2.3055
H 2.5877 1.8575 -0.7650
H 2.0001 -1.6616 0.0788
C -1.7620 -0.7265 -0.3495
H 1.7198 -0.1431 -1.9536
H -2.7613 -0.4914 0.0163
H -0.4015 1.9192 1.4837
H -1.9509 0.5375 -1.9254
H -1.6155 -1.8017 -0.2317
H -1.4817 -1.2585 2.1713
C 0.6897 -0.1278 -0.0765

Vibrational wavenumbers, cm⁻¹: 58, 91, 122, 131, 162, 181, 221, 239, 262, 277, 309, 338, 351, 376, 440, 470, 471, 529, 580, 596, 631, 678, 770, 772, 801, 836, 872, 900, 934, 963, 982, 1006, 1034, 1044, 1077, 1086, 1101, 1118, 1135, 1147, 1177, 1185, 1187, 1209, 1227, 1231, 1262, 1277, 1289, 1299, 1343, 1364, 1367, 1382, 1392, 1403, 1407, 1431, 1452, 1481, 1484, 1488, 1496, 1499, 1510, 1514, 1531, 1538, 3022, 3034, 3040, 3048, 3057, 3068, 3078, 3087, 3096, 3103, 3112, 3116, 3120, 3132, 3537, 3555
Zero-point energy: 162.6 kcal/mol
Entropy at 298.15 K (vibrations below 60 cm^-1 counted as 60): 464.4 J/(mol K)
Rotational constants (GHz): 0.805, 0.713, 0.682

C=C(/C=C\CC)C(F)F, C7H10F2

19
C=C(/C=C\CC)C(F)F C7H10F2
H 0.9470 -0.8482 -1.9714
C 1.6656 -2.3644 0.1265
H 2.2668 -2.6912 0.9734
C -0.9157 1.2129 0.0775
C -0.3562 0.4770 -1.0628
H 0.7171 -2.8989 0.1567
H 2.4036 -0.3469 0.1898
C -2.4046 1.3668 0.0897
H 0.8643 1.7534 1.0779
H -2.7690 1.9224 0.9520
F -2.8214 2.0110 -1.0366
H 0.9143 -0.5797 1.0814
H -0.8543 0.6445 -2.0096
C 1.4360 -0.8565 0.1656
C -0.2145 1.7831 1.0623
H 2.1843 -2.6555 -0.7868
F -3.0124 0.1501 0.0801
C 0.6622 -0.3923 -1.0285
H -0.7131 2.3126 1.8628

Vibrational wavenumbers, cm⁻¹: 27, 59, 96, 162, 179, 220, 250, 281, 371, 424, 474, 593, 628, 729, 737, 780, 816, 831, 926, 946, 991, 1002, 1049, 1086, 1102, 1137, 1141, 1270, 1299, 1304, 1344, 1373, 1385, 1416, 1456, 1474, 1489, 1508, 1513, 1688, 1697, 3023, 3040, 3084, 3105, 3117, 3122, 3139, 3153, 3174, 3249
Zero-point energy: 97.9 kcal/mol
Entropy at 298.15 K (vibrations below 60 cm^-1 counted as 60): 411.5 J/(mol K)
Rotational constants (GHz): 3.001, 0.796, 0.756

c1ccc(C2CCNCC2)cc1, C11H15N

27
c1ccc(C2CCNCC2)cc1 C11H15N
H 1.2081 1.6955 0.6563
H -3.3782 2.8179 -0.7900
H -2.6044 0.4762 -0.8515
H -0.7027 -0.9842 1.9035
C -1.5212 3.5794 -0.0312
C 0.2015 1.9338 0.3379
H -0.1745 -3.1243 0.8145
C 0.1692 -1.0512 1.2507
C -0.2308 3.2535 0.3748
H 1.8419 -0.0913 -0.7611
H 0.6546 -2.7982 -1.4887
C 0.6540 -2.4895 1.1687
C -0.6455 0.9141 -0.1035
H 0.7362 -0.4166 -2.0957
H 0.9597 -0.4378 1.6876
H 2.1850 -3.5005 0.2869
C 1.4613 -2.1715 -1.0750
H 2.3376 -2.2978 -1.7102
C -2.3736 2.5752 -0.4724
H -1.8578 4.6059 -0.0034
H 0.4400 4.0282 0.7195
C -0.1810 -0.5189 -0.1418
C -1.9356 1.2547 -0.5066
C 1.0095 -0.7200 -1.0836
H -1.0097 -1.1239 -0.5266
H 0.9458 -2.8467 2.1559
N 1.8106 -2.5620 0.2850

Vibrational wavenumbers, cm⁻¹: 40, 94, 98, 243, 251, 276, 290, 380, 411, 459, 468, 525, 537, 628, 636, 712, 771, 788, 825, 833, 859, 873, 915, 925, 942, 987, 999, 1004, 1018, 1044, 1056, 1070, 1094, 1122, 1141, 1173, 1174, 1184, 1200, 1228, 1231, 1276, 1305, 1322, 1329, 1349, 1356, 1364, 1378, 1406, 1429, 1475, 1487, 1487, 1490, 1505, 1514, 1533, 1632, 1653, 2929, 2930, 3007, 3039, 3041, 3082, 3083, 3089, 3092, 3168, 3173, 3185, 3194, 3206, 3540
Zero-point energy: 150.9 kcal/mol
Entropy at 298.15 K (vibrations below 60 cm^-1 counted as 60): 412.0 J/(mol K)
Rotational constants (GHz): 2.536, 0.487, 0.484

C#C/C=N\OC(=O)CC1CCC1, C9H11NO2

23
C#C/C=N\OC(=O)CC1CCC1 C9H11NO2
C 1.2179 1.4423 1.5714
C -0.4885 -2.4019 -3.7799
H 0.9152 -3.9674 -3.2591
H 2.0946 0.9167 1.9392
C -0.5646 0.0017 0.2801
H 1.4347 1.8566 0.5851
H -0.5369 0.6956 -0.5624
H -1.5963 -0.3517 0.3538
C 0.5469 2.4956 2.4804
O 1.1153 -1.6954 0.6464
C 0.4057 -3.0827 -2.9041
H -1.8914 -1.3855 -5.2435
H -1.6464 1.9279 2.6798
O -0.0189 -1.6133 -1.3281
H -1.1439 2.5504 1.0951
H 0.6904 2.2537 3.5321
C -0.1228 0.6764 1.5566
C -1.2322 -1.8662 -4.5639
H 0.7936 3.5419 2.3187
C -0.8216 1.9888 1.9730
N 0.6935 -2.7590 -1.6971
C 0.2963 -1.1868 -0.0537
H -0.1407 -0.0378 2.3799

Vibrational wavenumbers, cm⁻¹: 14, 37, 67, 69, 116, 131, 173, 229, 263, 307, 338, 365, 435, 559, 593, 634, 656, 664, 671, 756, 774, 809, 889, 895, 915, 929, 937, 959, 970, 992, 1028, 1061, 1120, 1142, 1159, 1204, 1225, 1258, 1260, 1271, 1279, 1297, 1332, 1354, 1418, 1462, 1484, 1492, 1519, 1639, 1850, 2165, 3041, 3049, 3052, 3070, 3072, 3089, 3114, 3126, 3138, 3200, 3461
Zero-point energy: 115.2 kcal/mol
Entropy at 298.15 K (vibrations below 60 cm^-1 counted as 60): 465.3 J/(mol K)
Rotational constants (GHz): 2.353, 0.383, 0.347

COC(=O)COc1cccc(C)c1, C10H12O3

25
COC(=O)COc1cccc(C)c1 C10H12O3
H -2.6327 -1.7565 2.1395
H -0.7828 0.4025 -1.0443
C 3.0416 -0.8558 -1.3836
H 3.7306 -0.4841 -2.1371
H -3.0401 -2.3979 -0.1501
C -0.8839 0.2223 0.0175
C -1.1763 -0.2872 2.7292
H 1.6500 3.0054 -0.7921
H 0.0640 2.3839 -1.2634
O 2.4022 0.2367 -0.7113
C 0.9899 2.1411 -0.7411
O 1.5483 0.8688 -2.6921
C -2.6264 -1.4841 -0.5712
H -3.4583 -0.8649 -0.9088
H 0.3244 1.2358 3.0131
H 2.2963 -1.4873 -1.8598
C -1.9348 -1.0021 1.8026
O 0.7829 1.8932 0.6242
C -0.1305 0.9285 0.9475
C 1.6608 1.0099 -1.5008
H -1.2879 -0.4873 3.7855
C -1.7961 -0.7499 0.4442
H 3.5703 -1.4005 -0.6110
C -0.2757 0.6758 2.3112
H -2.0356 -1.7460 -1.4478

Vibrational wavenumbers, cm⁻¹: 36, 40, 44, 54, 141, 156, 176, 212, 236, 260, 328, 364, 400, 450, 515, 525, 570, 588, 603, 701, 717, 738, 793, 866, 869, 898, 931, 988, 1013, 1022, 1045, 1063, 1074, 1104, 1118, 1179, 1186, 1207, 1221, 1272, 1298, 1328, 1334, 1361, 1391, 1417, 1466, 1480, 1492, 1496, 1497, 1506, 1508, 1534, 1646, 1654, 1794, 3039, 3063, 3067, 3105, 3121, 3129, 3150, 3181, 3186, 3188, 3197, 3213
Zero-point energy: 128.0 kcal/mol
Entropy at 298.15 K (vibrations below 60 cm^-1 counted as 60): 474.5 J/(mol K)
Rotational constants (GHz): 1.246, 0.532, 0.466